**Calculated bond dissociation enthalpies (isolated molecules, 298.15 K, ±0.5 kcal/mol)**

CSc1ccc[nH]1:

bond,radicals formed,bond dissociation enthalpy (kcal/mol)
C-H,CSc1[c]cc[nH]1 + [H],119.5
C-H,CSc1c[c]c[nH]1 + [H],119.2
C-H,CSc1cc[c][nH]1 + [H],117.2
C-H,[CH2]Sc1ccc[nH]1 + [H],92.8
C-S,C[S] + [c]1ccc[nH]1,92.1
N-H,CSC1=CC=C[N]1 + [H],85.3
C-S,[CH3] + [S]c1ccc[nH]1,55.9

COC(=O)c1cncnc1:

bond,radicals formed,bond dissociation enthalpy (kcal/mol)
C-H,COC(=O)c1cn[c]nc1 + [H],109.2
C-H,COC(=O)c1[c]ncnc1 + [H],107.7
C-C,CO[C]=O + [c]1cncnc1,107.7
C-O,C[O] + O=[C]c1cncnc1,101.6
C-H,[CH2]OC(=O)c1cncnc1 + [H],99.6
C-O,[CH3] + [O]C(=O)c1cncnc1,89.8